Calculated geometry (isolated molecules, Å, at the energy minimum)

CC(=O)C[C@@H](CO)NC(C)=O, C7H13NO3

Rotational constants (GHz): 2.065, 0.621, 0.600

24
C7H13NO3
C -0.0867 1.8600 2.8585
C 0.7357 1.6232 1.6258
O 1.9282 1.8402 1.5850
C 0.0035 1.0967 0.4075
C 0.8648 0.1199 -0.3878
C 1.3400 -1.0505 0.4889
O 0.4100 -1.4389 1.4720
N 0.1697 -0.3130 -1.6010
C -0.9067 -1.1277 -1.6165
C -1.5408 -1.3646 -2.9629
O -1.3628 -1.6494 -0.6040
H -0.4204 0.8905 3.2306
H 0.5027 2.3674 3.6155
H -0.9769 2.4409 2.6157
H -0.9298 0.6222 0.7023
H -0.2433 1.9580 -0.2193
H 1.7575 0.6410 -0.7310
H 1.6134 -1.8860 -0.1623
H 2.2304 -0.7269 1.0228
H -0.3866 -1.6957 0.9841
H 0.4602 0.0863 -2.4743
H -2.5005 -0.8513 -2.9850
H -1.7300 -2.4287 -3.0718
H -0.9316 -1.0137 -3.7928

C=C/C=C(/C(=O)C(C)(C)C)c1ccc(N)cc1, C15H19NO

Rotational constants (GHz): 0.560, 0.364, 0.260

36
C15H19NO
C -3.4292 -0.2602 3.0656
C -2.6458 -0.0190 2.0057
C -1.6370 -0.9592 1.5544
C -0.7706 -0.7606 0.5400
C 0.1608 -1.9037 0.2302
O -0.2882 -3.0299 0.1465
C 1.6712 -1.6538 0.1071
C 2.0091 -1.1059 -1.2854
C 2.3924 -2.9850 0.2991
C 2.1320 -0.6623 1.1772
C -0.7267 0.4841 -0.2611
C -0.4793 1.7317 0.3143
C -0.4556 2.8875 -0.4537
C -0.6868 2.8289 -1.8293
N -0.7244 3.9939 -2.5948
C -0.9457 1.5857 -2.4120
C -0.9604 0.4358 -1.6380
H -4.1878 0.4424 3.3766
H -3.3259 -1.1717 3.6396
H -2.7671 0.8990 1.4452
H -1.5947 -1.9120 2.0712
H 1.6300 -1.7671 -2.0653
H 1.6027 -0.1098 -1.4445
H 3.0943 -1.0523 -1.3863
H 2.1632 -3.4189 1.2718
H 2.0980 -3.7039 -0.4618
H 3.4689 -2.8233 0.2350
H 3.2159 -0.5527 1.1224
H 1.6876 0.3212 1.0361
H 1.8780 -1.0159 2.1772
H -0.2950 1.7964 1.3788
H -0.2606 3.8435 0.0152
H -0.5360 3.8554 -3.5733
H -0.1854 4.7563 -2.2204
H -1.1406 1.5240 -3.4750
H -1.1612 -0.5186 -2.1081

C#CNC(=O)c1cc(C)cc(C(=O)O)c1NCN, C12H13N3O3

Rotational constants (GHz): 0.581, 0.322, 0.220

31
C12H13N3O3
C -3.7091 2.5468 2.3974
C -2.9154 1.9603 1.7081
N -2.0414 1.2637 0.9548
C -0.8702 1.8153 0.4806
O -0.5911 2.9851 0.6220
C -0.0019 0.8709 -0.3021
C 0.7684 1.4696 -1.2932
C 1.5423 0.7261 -2.1785
C 2.3263 1.3901 -3.2744
C 1.5351 -0.6531 -2.0347
C 0.8028 -1.2864 -1.0250
C 0.8759 -2.7601 -0.9102
O 0.2046 -3.4559 -0.1787
O 1.7960 -3.3072 -1.7272
C 0.0234 -0.5268 -0.1277
N -0.7255 -1.1155 0.9079
C -0.2630 -0.8183 2.2717
N -1.3207 -1.1427 3.2013
H -4.4137 3.0792 2.9843
H -2.1299 0.2535 0.8776
H 0.7282 2.5483 -1.3688
H 1.7430 1.4393 -4.1944
H 3.2396 0.8387 -3.4901
H 2.5965 2.4070 -2.9982
H 2.1180 -1.2641 -2.7084
H 1.7448 -4.2589 -1.5745
H -0.7718 -2.1194 0.7840
H 0.6068 -1.4329 2.5193
H 0.0553 0.2264 2.2949
H -0.9491 -1.2809 4.1298
H -2.0044 -0.3982 3.2522

CCO[C@@]1([C@@H](N)C(=O)Nc2cnnc(C(=O)OC)c2)CCCS1, C14H20N4O4S

Rotational constants (GHz): 0.453, 0.122, 0.105

43
C14H20N4O4S
C -1.6977 2.5009 -0.8257
C -2.0817 1.0431 -0.9021
O -1.7869 0.4578 0.3650
C -2.1879 -0.8960 0.5755
C -1.4551 -1.3256 1.8647
N -2.0413 -2.5397 2.3869
C 0.0736 -1.4695 1.6920
O 0.6609 -2.4510 2.0968
N 0.6845 -0.4033 1.0897
C 2.0266 -0.2652 0.7630
C 3.0405 -1.1678 1.1224
N 4.3184 -0.9905 0.7912
N 4.6986 0.0696 0.0867
C 3.7705 0.9527 -0.2779
C 4.1977 2.1467 -1.0765
O 3.4152 2.9976 -1.4306
O 5.4962 2.1619 -1.3455
C 5.9257 3.2956 -2.1080
C 2.4230 0.8400 0.0327
C -3.7179 -0.9991 0.7166
C -4.2208 -2.2477 0.0086
C -3.4212 -2.3587 -1.2816
S -1.7069 -2.0328 -0.7884
H -0.6366 2.6141 -0.6070
H -1.8972 2.9855 -1.7799
H -2.2660 3.0101 -0.0502
H -3.1454 0.9384 -1.1275
H -1.5216 0.5211 -1.6795
H -1.6251 -0.5176 2.5827
H -1.6619 -2.7129 3.3083
H -1.7178 -3.3160 1.8195
H 0.0459 0.3066 0.7491
H 2.8195 -2.0561 1.6887
H 6.9907 3.1584 -2.2498
H 5.4081 3.3250 -3.0629
H 5.7227 4.2138 -1.5632
H 1.7318 1.6027 -0.2982
H -4.1525 -0.1120 0.2559
H -3.9806 -0.9990 1.7717
H -4.0340 -3.1211 0.6308
H -5.2907 -2.1884 -0.1945
H -3.4627 -3.3485 -1.7293
H -3.7406 -1.6231 -2.0202

COC(O)(O)CN, C3H9NO3

Rotational constants (GHz): 3.814, 2.176, 1.890

16
C3H9NO3
C 1.0068 0.0851 1.9891
O 0.4387 0.6114 0.7971
C -0.3912 -0.2716 0.1144
O -1.4676 -0.6240 0.9264
O 0.2626 -1.4508 -0.2433
C -0.8426 0.4745 -1.1309
N 0.3105 0.5975 -2.0191
H 1.5664 -0.8257 1.7826
H 1.6787 0.8505 2.3633
H 0.2332 -0.1187 2.7268
H -1.5999 -1.5670 0.8062
H 0.7201 -1.2334 -1.0697
H -1.2887 1.4208 -0.8214
H -1.6025 -0.1311 -1.6203
H 0.9474 1.2948 -1.6577
H 0.0281 0.8878 -2.9434